# Isomers of C6H12ClN, computed (isolated molecules, 298.15 K, ±0.18 kcal/mol)

{"isomer": "CC(C)C/N=C/CCl", "delta_h_relative_to_the_lowest_isomer_listed_kcal_per_mol": 0.0}
{"isomer": "CC(C)C/N=C\\CCl", "delta_h_relative_to_the_lowest_isomer_listed_kcal_per_mol": 4.5}